**Enthalpies of isomers (calculated, isolated molecules, 298.15 K)**

**C7H5NS (±1.7 kJ/mol)**

| isomer | ΔH relative to the lowest isomer listed (kJ/mol) |
| --- | --- |
| C#Cc1ncccc1S | 187.1 |
| c1ccc2nscc2c1 | 23.1 |
| c1cc2sccc2cn1 | 6.5 |
| c1cc2cscc2cn1 | 45.8 |
| c1ccc2sncc2c1 | 0.0 |
| C#Cc1csc(C=C)n1 | 229.1 |
| C#Cc1nc(C=C)cs1 | 232.3 |
| C#Cc1cc(S)ccn1 | 188.2 |

**C8H15NO3Si (±1 kJ/mol)**

| isomer | ΔH relative to the lowest isomer listed (kJ/mol) |
| --- | --- |
| C[Si](C)(C)/C=N/OC(=O)C[C@H]1CO1 | 0.1 |
| C[Si](C)(C)/C=N\OC(=O)C[C@H]1CO1 | 0.0 |

**C11H14N6OS (±3 kJ/mol)**

| isomer | ΔH relative to the lowest isomer listed (kJ/mol) |
| --- | --- |
| CC(C)(C)c1nc(C(=O)Nc2cnncn2)c(N)s1 | 0.0 |
| N#Cc1nonc1/N=N/[C@H]1CNC[C@@H]2CCCS[C@H]21 | 406.9 |
| O=C(c1ccsn1)[C@H]1CCC[C@@H](Nc2nc[nH]n2)N1 | 40.6 |